**Electron affinities of radicals (calculated, gas phase, 298.15 K, ±0.7 kcal/mol)**

{"radical": "N[N]c1nc(OCNN)n(CCCC23CCCC2CCO3)n1", "anion": "N[N-]c1nc(OCNN)n(CCCC23CCCC2CCO3)n1", "electron_affinity_kcal_per_mol": 23.3}
{"radical": "[NH]Nc1nc(OCNN)n(CCCC23CCCC2CCO3)n1", "anion": "[NH-]Nc1nc(OCNN)n(CCCC23CCCC2CCO3)n1", "electron_affinity_kcal_per_mol": 9.2}